Bond dissociation enthalpies, calculated (gas phase, 298.15 K, ±0.02 eV)

**CC(CCC(C)(C)C)[N+](=O)[O-]**

bond: radicals formed, bond dissociation enthalpy (eV)
C-H: [CH2]C(CCC(C)(C)C)[N+](=O)[O-] + [H] (hydrogen atom), 4.467
C-H: [CH2]C(C)(C)CCC(C)[N+](=O)[O-] + [H] (hydrogen atom), 4.419
C-H: CC(C[CH]C(C)(C)C)[N+](=O)[O-] + [H] (hydrogen atom), 4.300
C-H: CC([CH]CC(C)(C)C)[N+](=O)[O-] + [H] (hydrogen atom), 4.297
C-H: C[C](CCC(C)(C)C)[N+](=O)[O-] + [H] (hydrogen atom), 4.053
C-C: [CH2]C(C)[N+](=O)[O-] + [CH2]C(C)(C)C, 3.954
C-C: [CH3] (methyl radical) + CC(C)(C)CC[CH][N+](=O)[O-], 3.813
C-C: C[CH][N+](=O)[O-] + [CH2]CC(C)(C)C, 3.765
C-C: C[C](C)CCC(C)[N+](=O)[O-] + [CH3] (methyl radical), 3.762
C-C: [CH2]CC(C)[N+](=O)[O-] + C[C](C)C (tert-butyl radical), 3.758
C-N: C[CH]CCC(C)(C)C + O=[N+][O-], 2.760

**CC(CCC(F)(F)F)C(F)(F)F**

C-F: CC(CC[C](F)F)C(F)(F)F + [F] (fluorine atom), 5.525
C-F: CC(CCC(F)(F)F)[C](F)F + [F] (fluorine atom), 5.509
C-H: [CH2]C(CCC(F)(F)F)C(F)(F)F + [H] (hydrogen atom), 4.443
C-H: CC(C[CH]C(F)(F)F)C(F)(F)F + [H] (hydrogen atom), 4.411
C-C: [CH2]CC(C)C(F)(F)F + F[C](F)F, 4.354
C-H: CC([CH]CC(F)(F)F)C(F)(F)F + [H] (hydrogen atom), 4.318
C-H: C[C](CCC(F)(F)F)C(F)(F)F + [H] (hydrogen atom), 4.293
C-C: C[CH]CCC(F)(F)F + F[C](F)F, 4.286
C-C: [CH2]C(C)C(F)(F)F + [CH2]C(F)(F)F, 4.014
C-C: [CH3] (methyl radical) + FC(F)(F)[CH]CCC(F)(F)F, 3.963
C-C: C[CH]C(F)(F)F + [CH2]CC(F)(F)F, 3.893

**CC(CCC(F)(F)F)C(N)=O**

C-F: CC(CC[C](F)F)C(N)=O + [F] (fluorine atom), 5.527
N-H: CC(CCC(F)(F)F)C([NH])=O + [H] (hydrogen atom), 4.891
C-C: [CH2]CC(C)C(N)=O + F[C](F)F, 4.437
C-H: [CH2]C(CCC(F)(F)F)C(N)=O + [H] (hydrogen atom), 4.435
C-H: CC(C[CH]C(F)(F)F)C(N)=O + [H] (hydrogen atom), 4.404
C-H: CC([CH]CC(F)(F)F)C(N)=O + [H] (hydrogen atom), 4.357
C-N: CC([C]=O)CCC(F)(F)F + [NH2] (amino radical), 4.320
C-C: [CH2]C(C)C(N)=O + [CH2]C(F)(F)F, 4.090
C-H: C[C](CCC(F)(F)F)C(N)=O + [H] (hydrogen atom), 3.985
C-C: C[CH]CCC(F)(F)F + N[C]=O, 3.741
C-C: [CH3] (methyl radical) + NC(=O)[CH]CCC(F)(F)F, 3.653
C-C: C[CH]C(N)=O + [CH2]CC(F)(F)F, 3.639

**CC(CCC(F)(F)F)N(C)C**

C-F: CC(CC[C](F)F)N(C)C + [F] (fluorine atom), 5.557
C-C: [CH2]CC(C)N(C)C + F[C](F)F, 4.444
C-H: [CH2]C(CCC(F)(F)F)N(C)C + [H] (hydrogen atom), 4.415
C-H: CC(C[CH]C(F)(F)F)N(C)C + [H] (hydrogen atom), 4.414
C-H: CC([CH]CC(F)(F)F)N(C)C + [H] (hydrogen atom), 4.307
C-C: [CH2]C(C)N(C)C + [CH2]C(F)(F)F, 4.067
C-H: [CH2]N(C)C(C)CCC(F)(F)F + [H] (hydrogen atom), 4.035
C-H: C[C](CCC(F)(F)F)N(C)C + [H] (hydrogen atom), 3.992
C-C: C[CH]N(C)C + [CH2]CC(F)(F)F, 3.562
C-C: [CH3] (methyl radical) + CN(C)[CH]CCC(F)(F)F, 3.525
C-N: C[CH]CCC(F)(F)F + C[N]C, 3.386
C-N: C[N]C(C)CCC(F)(F)F + [CH3] (methyl radical), 3.345

**CC(CCC(F)(F)F)c1ccccc1**

C-F: CC(CC[C](F)F)c1ccccc1 + [F] (fluorine atom), 5.550
C-H: CC(CCC(F)(F)F)c1cc[c]cc1 + [H] (hydrogen atom), 4.902
C-H: CC(CCC(F)(F)F)c1c[c]ccc1 + [H] (hydrogen atom), 4.883
C-H: CC(CCC(F)(F)F)c1[c]cccc1 + [H] (hydrogen atom), 4.860
C-H: CC(C[CH]C(F)(F)F)c1ccccc1 + [H] (hydrogen atom), 4.433
C-C: [CH2]CC(C)c1ccccc1 + F[C](F)F, 4.433
C-H: [CH2]C(CCC(F)(F)F)c1ccccc1 + [H] (hydrogen atom), 4.415
C-C: C[CH]CCC(F)(F)F + [c]1ccccc1 (phenyl radical), 4.410
C-H: CC([CH]CC(F)(F)F)c1ccccc1 + [H] (hydrogen atom), 4.329
C-C: [CH2]C(C)c1ccccc1 + [CH2]C(F)(F)F, 4.074
C-H: C[C](CCC(F)(F)F)c1ccccc1 + [H] (hydrogen atom), 3.840
C-C: [CH3] (methyl radical) + FC(F)(F)CC[CH]c1ccccc1, 3.381
C-C: C[CH]c1ccccc1 + [CH2]CC(F)(F)F, 3.378

**CC(CCC(N)=O)C(=O)N=[N+]=[N-]**

N-H: CC(CCC([NH])=O)C(=O)N=[N+]=[N-] + [H] (hydrogen atom), 4.901
C-H: [CH2]C(CCC(N)=O)C(=O)N=[N+]=[N-] + [H] (hydrogen atom), 4.446
C-N: CC(CC[C]=O)C(=O)N=[N+]=[N-] + [NH2] (amino radical), 4.327
C-H: CC([CH]CC(N)=O)C(=O)N=[N+]=[N-] + [H] (hydrogen atom), 4.319
C-H: CC(C[CH]C(N)=O)C(=O)N=[N+]=[N-] + [H] (hydrogen atom), 4.135
C-C: C[CH]CCC(N)=O + [N-]=[N+]=N[C]=O, 3.936
C-H: C[C](CCC(N)=O)C(=O)N=[N+]=[N-] + [H] (hydrogen atom), 3.926
C-C: [CH2]CC(C)C(=O)N=[N+]=[N-] + N[C]=O, 3.864
C-C: [CH2]C(C)C(=O)N=[N+]=[N-] + [CH2]C(N)=O, 3.836
C-C: [CH3] (methyl radical) + [N-]=[N+]=NC(=O)[CH]CCC(N)=O, 3.585
C-C: C[CH]C(=O)N=[N+]=[N-] + [CH2]CC(N)=O, 3.584
C-N: CC([C]=O)CCC(N)=O + [N]=[N+]=[N-], 3.419

**CC(CCC(N)=O)C(C)(C)C**

N-H: CC(CCC([NH])=O)C(C)(C)C + [H] (hydrogen atom), 4.855
C-H: [CH2]C(C)(C)C(C)CCC(N)=O + [H] (hydrogen atom), 4.389
C-H: [CH2]C(CCC(N)=O)C(C)(C)C + [H] (hydrogen atom), 4.343
C-N: CC(CC[C]=O)C(C)(C)C + [NH2] (amino radical), 4.277
C-H: CC([CH]CC(N)=O)C(C)(C)C + [H] (hydrogen atom), 4.256
C-H: C[C](CCC(N)=O)C(C)(C)C + [H] (hydrogen atom), 4.190
C-H: CC(C[CH]C(N)=O)C(C)(C)C + [H] (hydrogen atom), 4.071
C-C: [CH2]CC(C)C(C)(C)C + N[C]=O, 3.788
C-C: C[CH]C(C)(C)C + [CH2]CC(N)=O, 3.738
C-C: [CH3] (methyl radical) + CC(C)(C)[CH]CCC(N)=O, 3.735
C-C: [CH2]C(C)C(C)(C)C + [CH2]C(N)=O, 3.705
C-C: C[C](C)C(C)CCC(N)=O + [CH3] (methyl radical), 3.672
C-C: C[CH]CCC(N)=O + C[C](C)C (tert-butyl radical), 3.582

**CC(CCC(N)=O)C(F)(F)F**

C-F: CC(CCC(N)=O)[C](F)F + [F] (fluorine atom), 5.514
N-H: CC(CCC([NH])=O)C(F)(F)F + [H] (hydrogen atom), 4.882
C-H: [CH2]C(CCC(N)=O)C(F)(F)F + [H] (hydrogen atom), 4.456
C-C: C[CH]CCC(N)=O + F[C](F)F, 4.366
C-H: CC([CH]CC(N)=O)C(F)(F)F + [H] (hydrogen atom), 4.345
C-N: CC(CC[C]=O)C(F)(F)F + [NH2] (amino radical), 4.322
C-H: C[C](CCC(N)=O)C(F)(F)F + [H] (hydrogen atom), 4.268
C-H: CC(C[CH]C(N)=O)C(F)(F)F + [H] (hydrogen atom), 4.095
C-C: [CH3] (methyl radical) + NC(=O)CC[CH]C(F)(F)F, 3.947
C-C: C[CH]C(F)(F)F + [CH2]CC(N)=O, 3.928
C-C: [CH2]CC(C)C(F)(F)F + N[C]=O, 3.799
C-C: [CH2]C(C)C(F)(F)F + [CH2]C(N)=O, 3.788